**Deprotonation enthalpies of CSc1cocc1S (computed, gas phase, 298.15 K, from a machine-learned potential, ±1.9 kJ/mol)**

| ion formed | atom | deprotonation enthalpy (kJ/mol) |
| --- | --- | --- |
| CSc1cocc1[S-] | S | 1414 |